Reaction thermochemistry, computed (gas phase, 298.15 K, from a machine-learned potential, ±1.1 kcal/mol)

reaction                                                                                                                                         type                                             reaction enthalpy (kcal/mol)
COc1cc(NCO)c([N+](=O)[O-])cc1C(=O)OCC(C)=O + nitric acid (O[N+](=O)[O-]) → COc1cc(NCO)c([N+](=O)[O-])c([N+](=O)[O-])c1C(=O)OCC(C)=O + water (O)  nitration of the aromatic ring with nitric acid  -13.8
COc1cc(NCO)c([N+](=O)[O-])cc1C(=O)OCC(C)=O + water (O) → CC(=O)CO + COc1cc(NCO)c([N+](=O)[O-])cc1C(=O)O                                          hydrolysis of the C(=O)-O bond                   0.2